**Bonds broken and formed (calculated, isolated molecules, 298.15 K, bond dissociation enthalpies in kJ/mol, ±2 kJ/mol)**

CC(C)c1cccc2cc(CO)[nH]c12 + chloromethane (CCl) → CC(C)(C)c1cccc2cc(CO)[nH]c12 + hydrogen chloride (Cl): ΔH -34.2 kJ/mol
  broken: C-H in CC(C)c1cccc2cc(CO)[nH]c12 363.0, C-Cl in chloromethane (CCl) 349.7
  formed: C-C in CC(C)(C)c1cccc2cc(CO)[nH]c12 315.8, H-Cl in hydrogen chloride (Cl) 431.1

CC(=O)CCCCCC(=O)O + ammonia (N) → CC(=O)CCN + CCCC(=O)O: ΔH 36.0 kJ/mol
  broken: C-C in CC(=O)CCCCCC(=O)O 376.1, N-H in ammonia (N) 448.6
  formed: C-N in CC(=O)CCN 363.7, C-H in CCCC(=O)O 425.0